Calculated reaction thermochemistry (gas phase, 298.15 K, ±3 kJ/mol)

reaction	type	heat of reaction (kJ/mol)
O=[N+]([O-])N1CCN(Cl)CC1 + chlorine (ClCl) -> O=[N+]([O-])N1CCN(Cl)C(Cl)C1 + hydrogen chloride (Cl)	chlorination of a saturated carbon	-125.0
O=[N+]([O-])N1CCN(Cl)CC1 + chlorine (ClCl) -> O=[N+]([O-])N1CCN(Cl)CC1Cl + hydrogen chloride (Cl)	chlorination of a saturated carbon	-112.0
O=[N+]([O-])N1CCN(S)CC1 + chlorine (ClCl) -> O=[N+]([O-])N1CCN(S)CC1Cl + hydrogen chloride (Cl)	chlorination of a saturated carbon	-115.3
O=[N+]([O-])N1CCN(S)CC1 + chlorine (ClCl) -> O=[N+]([O-])N1CCN(S)C(Cl)C1 + hydrogen chloride (Cl)	chlorination of a saturated carbon	-135.2
O=[N+]([O-])N1CCN([N+](=O)[O-])CC1 + chlorine (ClCl) -> O=[N+]([O-])N1CCN([N+](=O)[O-])C(Cl)C1 + hydrogen chloride (Cl)	chlorination of a saturated carbon	-120.9
OCN1CCN(Br)CC1 + chlorine (ClCl) -> OC(Cl)N1CCN(Br)CC1 + hydrogen chloride (Cl)	chlorination of a saturated carbon	-151.1
OCN1CCN(Br)CC1 + chlorine (ClCl) -> OCN1CCN(Br)CC1Cl + hydrogen chloride (Cl)	chlorination of a saturated carbon	-126.8
OCN1CCN(Br)CC1 -> O=CN1CCN(Br)CC1 + hydrogen ([H][H])	loss of hydrogen from the alcohol	14.2